Enthalpies of homolysis, computed (isolated molecules, 298.15 K, machine-learned potential, ±0.4 kcal/mol)

C=CC(=C)C=CN(C)C

bond: radicals formed | enthalpy of homolysis (kcal/mol)
- C-C: [CH]=C (vinyl radical) + C=[C]C=CN(C)C | 103.9
- C-C: C=[C]C=C + [CH]=CN(C)C | 105.6
- C-N: [CH]=CC(=C)C=C + C[N]C | 97.4
- C-N: C=CC(=C)C=C[N]C + [CH3] (methyl radical) | 63.8
- C-H: [CH]=CC(=C)C=CN(C)C + [H] (hydrogen atom) | 111.1
- C-H: C=[C]C(=C)C=CN(C)C + [H] (hydrogen atom) | 101.5
- C-H: [CH]=C(C=C)C=CN(C)C + [H] (hydrogen atom) | 112.4
- C-H: C=CC(=C)[C]=CN(C)C + [H] (hydrogen atom) | 103.9
- C-H: C=CC(=C)C=[C]N(C)C + [H] (hydrogen atom) | 106.9
- C-H: [CH2]N(C)C=CC(=C)C=C + [H] (hydrogen atom) | 91.2

C=CC(=C)C=O

- C-C: [CH]=C (vinyl radical) + C=[C]C=O | 115.9
- C-C: C=[C]C=C + [CH]=O (formyl radical) | 85.9
- C-H: [CH]=CC(=C)C=O + [H] (hydrogen atom) | 111.0
- C-H: C=[C]C(=C)C=O + [H] (hydrogen atom) | 102.2
- C-H: [CH]=C(C=C)C=O + [H] (hydrogen atom) | 113.0
- C-H: C=CC(=C)[C]=O + [H] (hydrogen atom) | 90.3